**Calculated proton affinities (isolated molecules, 298.15 K, from a machine-learned potential, ±0.5 kcal/mol)**

O=C(CF)OCCc1ccccc1

ion formed	atom	proton affinity (kcal/mol)
[OH+]=C(CF)OCCc1ccccc1	O	201.1
O=C(CF)[OH+]CCc1ccccc1	O	185.1

O=C(CF)OCCl

ion formed	atom	proton affinity (kcal/mol)
[OH+]=C(CF)OCCl	O	187.1
O=C(CF)[OH+]CCl	O	168.5

O=C(CF)OCO

ion formed	atom	proton affinity (kcal/mol)
OCOC(=[OH+])CF	O	191.6
O=C(CF)[OH+]CO	O	172.9

O=C(CF)OCc1ccccc1

ion formed	atom	proton affinity (kcal/mol)
[OH+]=C(CF)OCc1ccccc1	O	198.6
O=C(CF)[OH+]Cc1ccccc1	O	182.2

O=C(CN[N+](=O)[O-])OCF

ion formed	atom	proton affinity (kcal/mol)
O=[N+]([O-])NCC(=[OH+])OCF	O	188.8
O=C(C[NH2+][N+](=O)[O-])OCF	N	184.9

O=C(CO)OCBr

ion formed	atom	proton affinity (kcal/mol)
OCC(=[OH+])OCBr	O	192.9
O=C(CO)[OH+]CBr	O	173.0

O=C(CO)OCC(F)(F)F

ion formed	atom	proton affinity (kcal/mol)
OCC(=[OH+])OCC(F)(F)F	O	190.6
O=C(CO)[OH+]CC(F)(F)F	O	172.4

O=C(CO)OCC(F)F

ion formed	atom	proton affinity (kcal/mol)
OCC(=[OH+])OCC(F)F	O	194.6
O=C(CO)[OH+]CC(F)F	O	177.6

O=C(CO)OCC1CC1

ion formed	atom	proton affinity (kcal/mol)
O=C(CO)[OH+]CC1CC1	O	186.1

O=C(CO)OCCO

ion formed	atom	proton affinity (kcal/mol)
OCCOC(=[OH+])CO	O	202.8
O=C(C[OH2+])OCCO	O	192.2
O=C(CO)[OH+]CCO	O	186.7

O=C(CO)OCCl

ion formed	atom	proton affinity (kcal/mol)
OCC(=[OH+])OCCl	O	192.7
O=C(CO)[OH+]CCl	O	174.5

O=C(CO)OCF

ion formed	atom	proton affinity (kcal/mol)
OCC(=[OH+])OCF	O	191.6
O=C(CO)[OH+]CF	O	173.6